Enthalpies of isomers, calculated (gas phase, 298.15 K):

C10H10N6O2 (±3 kJ/mol)

| isomer | ΔH relative to the lowest isomer listed (kJ/mol) |
| --- | --- |
| O=C(Nc1ncon1)[C@H]1CCCc2ncnnc21 | 0.0 |
| C#Cc1nc2c(N)nnc(COC)c2n1C(N)=O | 49.8 |
| Nc1ccnc(N(C[N+](=O)[O-])c2cccnc2)n1 | 70.5 |
| COc1nccc([C@H](C#N)CCc2nnno2)n1 | 73.0 |
| N#CONc1nn(C(=O)c2cc[nH]c2)cc1CN | 142.8 |
| C=Cc1cnc(OCc2nnn[nH]2)c(/C=N/O)c1 | 182.2 |
| N[C@](/C=N/O)(Oc1cncnc1)c1ccnnc1 | 191.8 |
| CC(C)c1ccc2nonc2c1Nc1nnno1 | 264.5 |

C13H14F3OP (±1.2 kJ/mol)

| isomer | ΔH relative to the lowest isomer listed (kJ/mol) |
| --- | --- |
| CP(C)/C=C\[C@H](C=O)c1ccc(C(F)(F)F)cc1 | 0.0 |
| CP(C)/C=C/[C@H](C=O)c1ccc(C(F)(F)F)cc1 | 3.3 |

C8H11BO3 (±0.9 kJ/mol)

| isomer | ΔH relative to the lowest isomer listed (kJ/mol) |
| --- | --- |
| C#CC[C@H]1CC[C@H](B(O)O)C1=O | 0.0 |
| C#CC[C@H]1CC[C@@H](B(O)O)C1=O | 0.6 |

C6H15OPSi (±1.7 kJ/mol)

| isomer | ΔH relative to the lowest isomer listed (kJ/mol) |
| --- | --- |
| CC(=O)C[P@H][Si](C)(C)C | 0.0 |
| C=CC[SiH2]OCP(C)C | 71.3 |
| C=CCCO[SiH2]P(C)C | 75.6 |
| CP(C)[C@H](C[SiH3])CC=O | 146.6 |

C4H9ClO4S (±1.9 kJ/mol)

| isomer | ΔH relative to the lowest isomer listed (kJ/mol) |
| --- | --- |
| CS(=O)(=O)OC[C@H](O)CCl | 0.0 |
| CS(=O)(=O)[C@H](O)[C@@H](O)CCl | 7.1 |

C11H18N2O3S (±1.1 kJ/mol)

| isomer | ΔH relative to the lowest isomer listed (kJ/mol) |
| --- | --- |
| CO[C@H]1CCCC[C@H]1Sc1nonc1CCO | 0.0 |
| CO[C@H]1CCCC[C@@H]1Sc1nonc1CCO | 0.6 |

C6H8FNO (±1.7 kJ/mol)

| isomer | ΔH relative to the lowest isomer listed (kJ/mol) |
| --- | --- |
| NC(=O)[C@H]1CCC=C1F | 0.0 |
| NC(=O)/C=C(/F)C1CC1 | 75.8 |
| C=C(C)/C=N/C(=O)CF | 102.6 |
| FC/N=C/C=C/[C@H]1CO1 | 225.3 |
| C#C[C@H]1CN(F)CCO1 | 413.2 |

C11H13NO2 (±1 kJ/mol)

| isomer | ΔH relative to the lowest isomer listed (kJ/mol) |
| --- | --- |
| Nc1ccc(CO/C=C/[C@H]2CO2)cc1 | 0.0 |
| Nc1ccc(CO/C=C\[C@H]2CO2)cc1 | 3.5 |